**Heats of reaction, computed (gas phase, 298.15 K, ±0.03 eV)**

| reaction | reaction enthalpy (eV) |
| --- | --- |
| CC(=O)C1(N)CSC1C=O + C#N ⇌ CC(=O)C1(N)CSC1C(O)C#N | -0.656 |
| CC(=O)C1(N)CSC1C=O + ClCl ⇌ CC(=O)C1(N)C(Cl)SC1C=O + Cl | -1.207 |
| CC(=O)C1(N)CSC1C=O + [H][H] ⇌ CC(=O)C1(N)CSC1CO | -0.775 |
| CC(=O)C1(N)CSC1C=O + OO ⇌ CC(=O)C1(N)CS(=O)C1C=O + O | -2.242 |
| CC(=O)C1(N)CSC1C=O + O ⇌ CC(=O)C1(N)CSC1C(O)O | -0.409 |
| CC(=O)C1(N)CSC1C=O + ClCl ⇌ NC1(C(=O)CCl)CSC1C=O + Cl | -1.019 |
| CC(=O)C1(N)CSC1C=O + CO ⇌ COC(C)(O)C1(N)CSC1C=O | -0.483 |
| CC(=O)C1(N)CSC1C=O + CO ⇌ COC(O)C1SCC1(N)C(C)=O | -0.648 |
| CCC=C[Si](C)(C)C + C ⇌ CC + CC=C[Si](C)(C)C | 0.105 |
| CCC=C[Si](C)(C)C + ClCl ⇌ CCC=C[Si](C)(C)CCl + Cl | -1.116 |
| CCC=C[Si](C)(C)C + O ⇌ CCCC(O)[Si](C)(C)C | -0.176 |
| CCC=C[Si](C)(C)C + Cl ⇌ CCCC(Cl)[Si](C)(C)C | -0.591 |
| CCC=C[Si](C)(C)C + Br ⇌ CCC(Br)C[Si](C)(C)C | -0.745 |
| CCC=C[Si](C)(C)C + Br ⇌ CCCC(Br)[Si](C)(C)C | -0.717 |
| CCC=C[Si](C)(C)C + C ⇌ C=C[Si](C)(C)C + CCC | 0.247 |
| CCC=C[Si](C)(C)C + Cl ⇌ CCC(Cl)C[Si](C)(C)C | -0.688 |
| CP(C)C1CCC1c1cccs1 + O[N+](=O)[O-] ⇌ CP(C)C1CCC1c1sccc1[N+](=O)[O-] + O | -1.278 |
| CP(C)C1CCC1c1cccs1 + O[N+](=O)[O-] ⇌ CP(C)C1CCC1c1cc([N+](=O)[O-])cs1 + O | -1.276 |
| CP(C)C1CCC1c1cccs1 + [H][H] ⇌ CCC(CP(C)C)c1cccs1 | -1.389 |
| CP(C)C1CCC1c1cccs1 + [H][H] ⇌ CCC(Cc1cccs1)P(C)C | -1.317 |
| CP(C)C1CCC1c1cccs1 + ClCl ⇌ CP(C)C1C(Cl)CC1c1cccs1 + Cl | -1.374 |
| CP(C)C1CCC1c1cccs1 + ClCl ⇌ CP(C)C1CCC1c1cc(Cl)cs1 + Cl | -1.210 |
| CP(C)C1CCC1c1cccs1 + ClCl ⇌ CP(C)C1CC(Cl)C1c1cccs1 + Cl | -1.402 |
| CP(C)C1CCC1c1cccs1 + ClCl ⇌ CP(C)C1CCC1c1sccc1Cl + Cl | -1.246 |
| Nc1ccc(C=COc2ccccc2)cc1 + Cl ⇌ Nc1ccc(CC(Cl)Oc2ccccc2)cc1 | -0.615 |
| Nc1ccc(C=COc2ccccc2)cc1 + C=CC=C ⇌ Nc1ccc(C2CC=CCC2Oc2ccccc2)cc1 | -1.611 |
| Nc1ccc(C=COc2ccccc2)cc1 + ClCl ⇌ Nc1ccc(C=COc2ccccc2Cl)cc1 + Cl | -1.141 |
| Nc1ccc(C=COc2ccccc2)cc1 + Br ⇌ Nc1ccc(CC(Br)Oc2ccccc2)cc1 | -0.682 |
| Nc1ccc(C=COc2ccccc2)cc1 + [H][H] ⇌ Nc1ccc(CCOc2ccccc2)cc1 | -1.103 |
| Nc1ccc(C=COc2ccccc2)cc1 + O[N+](=O)[O-] ⇌ Nc1ccc(C=COc2ccccc2)cc1[N+](=O)[O-] + O | -1.425 |
| Nc1ccc(C=COc2ccccc2)cc1 + ClCl ⇌ Nc1ccc(C=COc2ccccc2)cc1Cl + Cl | -1.338 |
| Nc1ccc(C=COc2ccccc2)cc1 + Br ⇌ Nc1ccc(C(Br)COc2ccccc2)cc1 | -0.552 |
| CSc1cccc(C)n1 + O[N+](=O)[O-] ⇌ CSc1cc([N+](=O)[O-])cc(C)n1 + O | -1.236 |
| CSc1cccc(C)n1 + OO ⇌ Cc1cccc(S(C)=O)n1 + O | -2.129 |
| CSc1cccc(C)n1 + ClCl ⇌ Cc1cccc(SCCl)n1 + Cl | -1.143 |
| CSc1cccc(C)n1 + O[N+](=O)[O-] ⇌ CSc1ccc([N+](=O)[O-])c(C)n1 + O | -1.193 |
| CSc1cccc(C)n1 + ClCl ⇌ CSc1ccc(Cl)c(C)n1 + Cl | -1.245 |
| CSc1cccc(C)n1 + ClCl ⇌ CSc1cccc(CCl)n1 + Cl | -1.131 |
| CC(C)C(O)C=CC(=O)S(C)(=O)=O ⇌ CC(C)C(=O)C=CC(=O)S(C)(=O)=O + [H][H] | 0.687 |
| CC(C)C(O)C=CC(=O)S(C)(=O)=O + O ⇌ CC(C)C(O)C(O)CC(=O)S(C)(=O)=O | -0.471 |
| CC(C)C(O)C=CC(=O)S(C)(=O)=O ⇌ CC(C)=CC=CC(=O)S(C)(=O)=O + O | 0.096 |
| CC(C)C(O)C=CC(=O)S(C)(=O)=O + C ⇌ C=CC(O)C(C)C + CC(=O)S(C)(=O)=O | 0.234 |
| CC(C)C(O)C=CC(=O)S(C)(=O)=O + Br ⇌ CC(C)C(O)C(Br)CC(=O)S(C)(=O)=O | -0.681 |
| CC(C)C(O)C=CC(=O)S(C)(=O)=O + [H][H] ⇌ CC(C)C(O)CCC(=O)S(C)(=O)=O | -1.308 |
| CC(C)C(O)C=CC(=O)S(C)(=O)=O + Br ⇌ CC(C)C(O)CC(Br)C(=O)S(C)(=O)=O | -0.579 |
| CC(C)C(O)C=CC(=O)S(C)(=O)=O + ClCl ⇌ CC(C)C(O)(Cl)C=CC(=O)S(C)(=O)=O + Cl | -1.429 |
| CC(=O)C=C(O)CC(C)=O + [H][H] ⇌ CC(=O)C=C(O)CC(C)O | -0.708 |
| CC(=O)C=C(O)CC(C)=O + ClCl ⇌ CC(=O)C=C(O)CC(=O)CCl + Cl | -1.074 |
| CC(=O)C=C(O)CC(C)=O + Br ⇌ CC(=O)CC(O)(Br)CC(C)=O | -0.331 |
| CC(=O)C=C(O)CC(C)=O + Cl ⇌ CC(=O)CC(O)C(Cl)C(C)=O | 0.064 |
| CC(=O)C=C(O)CC(C)=O + NO ⇌ CC(=O)CC(O)=CC(C)=NO + O | -0.324 |
| CC(=O)C=C(O)CC(C)=O + C#N ⇌ CC(=O)CC(O)=CC(C)(O)C#N | -0.013 |
| CC(=O)C=C(O)CC(C)=O + C=CC=C ⇌ CC(=O)CC1(O)CC=CCC1C(C)=O | -1.265 |
| CC(=O)C=C(O)CC(C)=O + O ⇌ CC(=O)CC(O)(O)CC(C)=O | -0.348 |
| ClC1CN(Cl)CCO1 + ClCl ⇌ ClC1CN(Cl)C(Cl)CO1 + Cl | -1.221 |
| ClC1CN(Cl)CCO1 + ClCl ⇌ ClC1OCCN(Cl)C1Cl + Cl | -1.168 |
| ClC1CN(Cl)CCO1 + O ⇌ OC1CN(Cl)CCO1 + Cl | -0.016 |
| ClC1CN(Cl)CCO1 ⇌ ClN1C=COCC1 + Cl | 0.555 |